**Computed reaction enthalpies from bond strengths (gas phase, 298.15 K, bond dissociation enthalpies in kcal/mol, from a machine-learned potential, ±0.5 kcal/mol)**

CC(=O)OCN(C)C + OO (hydrogen peroxide) -> O (water) + CN(C)COC(=O)CO
Broken: H-C in CC(=O)OCN(C)C 98.2, O-O in OO (hydrogen peroxide) 50.1
Formed: H-O in O (water) 118.6, C-O in CN(C)COC(=O)CO 91.0
ΔH = 148.3 - 209.6 = -61.3 kcal/mol